**Conformers (calculated, isolated molecules, atoms numbered as in the SMILES, hydrogens last, from a machine-learned potential, ±0.1 kcal/mol)**

O=C[C@H]1O[C@@H]1OC(F)(F)F:

conformer	shape	relative energy (kcal/mol)
1	O1-C2-C3-O4 155°; O4-C5-O6-C7 96°; C5-O6-C7-F8 -57°	0.00
2	O1-C2-C3-O4 157°; O4-C5-O6-C7 -167°; C5-O6-C7-F8 61°	1.09
3	O1-C2-C3-O4 -24°; O4-C5-O6-C7 -169°; C5-O6-C7-F8 179°	2.08

O=[N+]([O-])[C@H]1O[C@H]1CF:

conformer	shape	relative energy (kcal/mol)
1	O1-N2-C4-O5 168°; O5-C6-C7-F8 -91°	0.00
2	O1-N2-C4-O5 169°; O5-C6-C7-F8 171°	0.05

O=[N+]([O-])[C@H]1O[C@H]1Oc1ccccc1:

conformer	shape	relative energy (kcal/mol)
1	O1-N2-C4-O5 -178°; O5-C6-O7-C8 -89°; C6-O7-C8-C9 23°	0.00
2	O1-N2-C4-O5 -179°; O5-C6-O7-C8 168°; C6-O7-C8-C9 -24°	1.86

O=[N+]([O-])[C@H]1O[C@@H]1Oc1ccccc1:

conformer	shape	relative energy (kcal/mol)
1	O1-N2-C4-O5 -29°; O5-C6-O7-C8 90°; C6-O7-C8-C9 158°	0.00
2	O1-N2-C4-O5 -28°; O5-C6-O7-C8 -169°; C6-O7-C8-C9 16°	1.73

O=[N+]([O-])c1ccc([C@H]2O[C@@H]2C2CC2)cc1:

conformer	shape	relative energy (kcal/mol)
1	O1-N2-C4-C5 1°; C6-C7-C8-O9 164°; O9-C10-C11-C12 46°	0.00
2	O1-N2-C4-C5 0°; C6-C7-C8-O9 165°; O9-C10-C11-C12 101°	0.65
3	O1-N2-C4-C5 180°; C6-C7-C8-O9 164°; O9-C10-C11-C12 -126°	1.48

O=[N+]([O-])c1ccc([C@H]2O[C@H]2CF)cc1:

conformer	shape	relative energy (kcal/mol)
1	O1-N2-C4-C5 1°; C6-C7-C8-O9 -176°; O9-C10-C11-F12 166°	0.00
2	O1-N2-C4-C5 1°; C6-C7-C8-O9 8°; O9-C10-C11-F12 48°	2.20